**Conformers, calculated (gas phase, atoms numbered as in the SMILES, hydrogens last, ±0.1 kcal/mol)**

CC/C(COC(C)=O)=N\O

conformer	shape	energy above the lowest (kcal/mol)
1	C1-C2-C3-C4 -99°; C2-C3-C4-O5 62°; C3-C4-O5-C6 -101°; C4-O5-C6-C7 -178°; C3-N9-O10-H21 179°	0.00
2	C1-C2-C3-C4 -102°; C2-C3-C4-O5 56°; C3-C4-O5-C6 -173°; C4-O5-C6-C7 -179°; C3-N9-O10-H21 179°	0.03
3	C1-C2-C3-C4 93°; C2-C3-C4-O5 62°; C3-C4-O5-C6 -175°; C4-O5-C6-C7 179°; C3-N9-O10-H21 -179°	0.15
4	C1-C2-C3-C4 97°; C2-C3-C4-O5 -172°; C3-C4-O5-C6 77°; C4-O5-C6-C7 -174°; C3-N9-O10-H21 -180°	0.77
5	C1-C2-C3-C4 -103°; C2-C3-C4-O5 45°; C3-C4-O5-C6 84°; C4-O5-C6-C7 -178°; C3-N9-O10-H21 -179°	0.93

C[C@@H]1C[C@@H]2[C@@H](F)CCC[C@]2(SC[C@@H]2OCC[C@@H]3CNCC[C@H]32)N1

conformer	shape	energy above the lowest (kcal/mol)
1	C9-C10-S11-C12 -59°; C10-S11-C12-C13 99°; S11-C12-C13-O14 -148°	0.00
2	C9-C10-S11-C12 147°; C10-S11-C12-C13 -105°; S11-C12-C13-O14 -65°	1.71
3	C9-C10-S11-C12 -94°; C10-S11-C12-C13 74°; S11-C12-C13-O14 32°; C3 on C4 equatorial; F6 on C5 equatorial; S11 on C10 equatorial; N23 on C10 axial; C12 on C13 equatorial; C18 on C17 equatorial; C21 on C22 equatorial; C16 on C17 equatorial; C13 on C22 equatorial	1.82
4	C9-C10-S11-C12 87°; C10-S11-C12-C13 112°; S11-C12-C13-O14 -67°	2.38
5	C9-C10-S11-C12 65°; C10-S11-C12-C13 -98°; S11-C12-C13-O14 -62°	3.01

CC(=O)C(=N)Cc1ccc(C#N)cc1

conformer	shape	energy above the lowest (kcal/mol)
1	C1-C2-C4-N5 0°; C2-C4-C6-C7 -180°; C4-C6-C7-C8 89°	0.00
2	C1-C2-C4-N5 10°; C2-C4-C6-C7 76°; C4-C6-C7-C8 82°	0.77
3	C1-C2-C4-N5 7°; C2-C4-C6-C7 77°; C4-C6-C7-C8 82°	0.78

O=C=C(CO)CCC(=O)O

conformer	shape	energy above the lowest (kcal/mol)
1	C2-C3-C4-O5 -118°; C3-C4-O5-H13 43°; C2-C3-C6-C7 110°; C3-C6-C7-C8 -51°; C6-C7-C8-O9 95°; hydrogen bond O5-H···O9 2.06 Å	0.00
2	C2-C3-C4-O5 123°; C3-C4-O5-H13 -28°; C2-C3-C6-C7 -43°; C3-C6-C7-C8 -63°; C6-C7-C8-O9 -6°; hydrogen bond O5-H···O9 2.02 Å	0.96
3	C2-C3-C4-O5 98°; C3-C4-O5-H13 57°; C2-C3-C6-C7 -71°; C3-C6-C7-C8 -69°; C6-C7-C8-O9 -17°; hydrogen bond O5-H···O9 1.94 Å	1.01
4	C2-C3-C4-O5 -118°; C3-C4-O5-H13 52°; C2-C3-C6-C7 72°; C3-C6-C7-C8 62°; C6-C7-C8-O9 -94°; hydrogen bond O5-H···O9 2.20 Å	1.98

CC[C@@H]1C[C@@H](Cl)CCN1

conformer	shape	energy above the lowest (kcal/mol)
1	C1-C2-C3-C4 -176°; C2 on C3 equatorial; Cl6 on C5 axial	0.00
2	C1-C2-C3-C4 59°; C2 on C3 equatorial; Cl6 on C5 axial	0.87
3	C1-C2-C3-C4 -60°	6.24
4	C1-C2-C3-C4 -172°	6.32
5	C1-C2-C3-C4 -70°	7.03

CO[C@@H]1NS[C@@](F)([N+](=O)[O-])[C@@H]1SC/C=N/OC(C)=O

conformer	shape	energy above the lowest (kcal/mol)
1	C1-O2-C3-N4 -67°; S5-C6-N8-O9 97°; C6-C11-S12-C13 114°; C11-S12-C13-C14 66°; S12-C13-C14-N15 -100°; hydrogen bond N4-H···O19 2.26 Å	0.00
2	C1-O2-C3-N4 -67°; S5-C6-N8-O9 -78°; C6-C11-S12-C13 114°; C11-S12-C13-C14 65°; S12-C13-C14-N15 -100°; hydrogen bond N4-H···O19 2.26 Å	0.05
3	C1-O2-C3-N4 -74°; S5-C6-N8-O9 -83°; C6-C11-S12-C13 157°; C11-S12-C13-C14 -70°; S12-C13-C14-N15 100°	4.70
4	C1-O2-C3-N4 -136°; S5-C6-N8-O9 -85°; C6-C11-S12-C13 167°; C11-S12-C13-C14 -60°; S12-C13-C14-N15 105°	5.10
5	C1-O2-C3-N4 -74°; S5-C6-N8-O9 84°; C6-C11-S12-C13 77°; C11-S12-C13-C14 67°; S12-C13-C14-N15 -103°	5.86